# Geometry and vibrations, computed (isolated molecules, Å, at the energy minimum)

## N#CCc1ccc(-c2ccc(Cl)cc2)s1, C12H8ClNS

Frequencies (harmonic, cm-1): 20, 39, 50, 65, 106, 148, 236, 245, 261, 305, 349, 355, 401, 413, 443, 490, 514, 554, 590, 639, 661, 699, 723, 749, 764, 815, 838, 846, 890, 926, 941, 964, 977, 981, 1034, 1068, 1123, 1125, 1174, 1201, 1221, 1250, 1295, 1300, 1328, 1334, 1379, 1434, 1468, 1508, 1545, 1594, 1613, 1646, 2299, 3060, 3111, 3185, 3193, 3208, 3214, 3215, 3223
Zero-point energy: 103.4 kcal/mol
Entropy at 298.15 K (vibrations below 60 cm^-1 counted as 60): 488.3 J/(mol K)
Rotational constants (GHz): 1.694, 0.183, 0.169

23
C12H8ClNS
N -0.01 -0.50 -5.38
C 0.40 -1.16 -4.52
C 0.91 -2.00 -3.43
C 0.92 -1.29 -2.11
C 2.01 -0.96 -1.36
C 1.67 -0.29 -0.15
C 0.32 -0.13 0.00
C -0.40 0.50 1.11
C -1.64 1.11 0.92
C -2.31 1.71 1.98
C -1.74 1.69 3.24
Cl -2.57 2.43 4.57
C -0.51 1.09 3.46
C 0.15 0.49 2.40
S -0.53 -0.80 -1.34
H 1.93 -2.30 -3.68
H 0.31 -2.91 -3.39
H 3.03 -1.17 -1.67
H 2.39 0.07 0.56
H -2.08 1.14 -0.07
H -3.27 2.18 1.83
H -0.08 1.08 4.45
H 1.10 -0.00 2.57

## CN(C)[C@H]1O[C@H](Br)CC[C@@H]1P(C)C, C9H19BrNOP

Frequencies (harmonic, cm-1): 50, 56, 81, 102, 133, 147, 184, 215, 224, 228, 233, 248, 260, 268, 284, 309, 342, 366, 383, 449, 463, 516, 532, 580, 687, 713, 724, 788, 830, 851, 870, 885, 908, 923, 953, 968, 972, 1025, 1072, 1074, 1099, 1121, 1132, 1153, 1177, 1182, 1200, 1246, 1262, 1275, 1309, 1320, 1328, 1345, 1370, 1377, 1385, 1398, 1435, 1445, 1465, 1472, 1474, 1477, 1482, 1487, 1493, 1501, 1506, 1512, 1528, 2997, 3004, 3018, 3022, 3024, 3027, 3039, 3048, 3086, 3088, 3105, 3106, 3108, 3111, 3128, 3132, 3136, 3142, 3151
Zero-point energy: 173.4 kcal/mol
Entropy at 298.15 K (vibrations below 60 cm^-1 counted as 60): 523.1 J/(mol K)
Rotational constants (GHz): 0.755, 0.345, 0.279

32
C9H19BrNOP
C -0.95 1.36 1.88
N -1.49 0.34 0.99
C -2.94 0.46 0.89
C -0.87 0.28 -0.29
O -0.97 1.59 -0.92
C -0.49 1.68 -2.19
Br -1.68 0.68 -3.48
C 0.93 1.17 -2.34
C 1.10 -0.21 -1.71
C 0.58 -0.21 -0.27
P 0.63 -1.93 0.44
C 0.79 -1.58 2.24
C 2.39 -2.34 0.12
H -1.17 2.37 1.53
H 0.13 1.24 1.98
H -1.40 1.22 2.86
H -3.37 0.32 1.88
H -3.26 1.43 0.50
H -3.32 -0.33 0.24
H -1.45 -0.41 -0.91
H -0.61 2.70 -2.52
H 1.21 1.17 -3.39
H 1.57 1.89 -1.82
H 0.55 -0.95 -2.30
H 2.15 -0.48 -1.74
H 1.19 0.47 0.33
H 1.58 -0.84 2.45
H 1.05 -2.51 2.75
H -0.16 -1.22 2.63
H 3.07 -1.53 0.39
H 2.64 -3.22 0.72
H 2.55 -2.60 -0.92

## CN(C)c1csc(CO)n1, C6H10N2OS

Frequencies (harmonic, cm-1): 32, 68, 130, 150, 196, 229, 236, 278, 329, 357, 372, 398, 486, 526, 558, 612, 665, 724, 818, 874, 920, 1016, 1034, 1083, 1087, 1129, 1154, 1180, 1182, 1251, 1262, 1309, 1336, 1393, 1444, 1466, 1468, 1496, 1502, 1509, 1515, 1519, 1546, 1597, 2971, 2984, 3010, 3078, 3086, 3100, 3134, 3169, 3275, 3756
Zero-point energy: 101.5 kcal/mol
Entropy at 298.15 K (vibrations below 60 cm^-1 counted as 60): 425.3 J/(mol K)
Rotational constants (GHz): 1.852, 0.826, 0.583

20
C6H10N2OS
C 1.37 -1.94 1.40
N 0.20 -1.19 0.98
C -0.55 -0.61 2.09
C 0.40 -0.37 -0.12
C 1.51 -0.32 -0.91
S 1.25 0.78 -2.21
C -0.32 1.12 -1.59
C -1.29 2.05 -2.24
O -2.31 2.42 -1.35
N -0.63 0.46 -0.51
H 1.73 -2.54 0.57
H 1.08 -2.60 2.21
H 2.18 -1.29 1.74
H -1.45 -0.14 1.71
H 0.04 0.14 2.63
H -0.83 -1.41 2.77
H 2.44 -0.84 -0.81
H -1.71 1.56 -3.13
H -0.78 2.96 -2.57
H -2.32 1.74 -0.66

## C=C[C@]1(B(O)O)CNCC[C@@H]1CC(=O)c1ccnc2ccccc12, C18H21BN2O3

Frequencies (harmonic, cm-1): 15, 17, 39, 51, 64, 83, 89, 115, 140, 144, 174, 184, 206, 211, 239, 253, 293, 320, 343, 362, 370, 397, 403, 446, 469, 473, 480, 506, 514, 524, 538, 541, 573, 590, 600, 618, 637, 644, 668, 684, 709, 768, 777, 803, 818, 826, 839, 848, 856, 870, 892, 920, 934, 951, 964, 972, 982, 989, 997, 1008, 1022, 1030, 1036, 1040, 1046, 1053, 1063, 1086, 1116, 1126, 1148, 1159, 1177, 1189, 1200, 1208, 1236, 1247, 1257, 1274, 1287, 1313, 1328, 1331, 1335, 1350, 1368, 1379, 1384, 1387, 1390, 1412, 1419, 1425, 1455, 1456, 1467, 1487, 1497, 1497, 1503, 1507, 1548, 1610, 1627, 1660, 1674, 1740, 3012, 3017, 3023, 3025, 3028, 3067, 3089, 3101, 3104, 3106, 3156, 3166, 3186, 3199, 3206, 3212, 3243, 3246, 3522, 3843, 3876
Zero-point energy: 232.6 kcal/mol
Entropy at 298.15 K (vibrations below 60 cm^-1 counted as 60): 632.3 J/(mol K)
Rotational constants (GHz): 0.543, 0.115, 0.108

45
C18H21BN2O3
C 4.36 0.44 0.11
C 3.38 0.31 -0.79
C 2.31 1.32 -1.11
B 2.70 1.86 -2.56
O 3.30 3.08 -2.67
O 2.52 1.15 -3.71
C 2.27 2.48 -0.10
N 1.23 3.46 -0.37
C -0.09 2.85 -0.48
C -0.15 1.67 -1.46
C 0.93 0.63 -1.15
C 0.61 -0.13 0.13
C -0.50 -1.15 -0.06
O -0.79 -1.57 -1.16
C -1.20 -1.64 1.18
C -0.53 -1.62 2.38
C -1.15 -2.12 3.54
N -2.38 -2.58 3.57
C -3.08 -2.59 2.40
C -4.41 -3.07 2.45
C -5.18 -3.11 1.32
C -4.65 -2.67 0.09
C -3.36 -2.20 0.01
C -2.54 -2.15 1.16
H 4.48 1.32 0.71
H 5.09 -0.35 0.24
H 3.33 -0.61 -1.36
H 3.55 3.28 -3.58
H 2.07 0.32 -3.58
H 2.12 2.09 0.91
H 3.23 3.01 -0.10
H 1.45 3.95 -1.23
H -0.80 3.62 -0.78
H -0.39 2.53 0.51
H -0.01 2.05 -2.48
H -1.14 1.21 -1.43
H 0.92 -0.12 -1.95
H 0.34 0.54 0.95
H 1.49 -0.68 0.48
H 0.48 -1.25 2.45
H -0.61 -2.12 4.48
H -4.78 -3.40 3.41
H -6.19 -3.48 1.37
H -5.26 -2.70 -0.80
H -2.96 -1.88 -0.94

## COCOC(=O)[C@H]1C[C@@](Br)(S(=O)(=O)Nc2nnno2)CS1, C8H11BrN4O6S2

Frequencies (harmonic, cm-1): 16, 20, 28, 34, 40, 55, 89, 97, 116, 134, 138, 148, 177, 204, 218, 233, 250, 268, 277, 303, 319, 342, 353, 356, 410, 436, 510, 518, 546, 576, 583, 608, 617, 624, 666, 735, 757, 761, 791, 793, 853, 892, 905, 921, 950, 964, 993, 1003, 1017, 1030, 1070, 1122, 1130, 1136, 1174, 1189, 1194, 1215, 1220, 1238, 1256, 1272, 1278, 1331, 1346, 1347, 1387, 1445, 1450, 1457, 1474, 1482, 1483, 1494, 1499, 1517, 1523, 1610, 1798, 3028, 3067, 3070, 3074, 3101, 3102, 3131, 3149, 3159, 3174, 3591
Zero-point energy: 139.3 kcal/mol
Entropy at 298.15 K (vibrations below 60 cm^-1 counted as 60): 641.8 J/(mol K)
Rotational constants (GHz): 0.317, 0.145, 0.121

32
C8H11BrN4O6S2
C -2.33 2.19 -3.40
O -1.70 3.44 -3.12
C -1.41 3.63 -1.80
O -0.29 2.82 -1.37
C -0.58 1.68 -0.71
O -1.67 1.32 -0.38
C 0.70 0.90 -0.47
C 0.49 -0.23 0.52
C 1.46 -1.34 0.13
Br 3.28 -0.84 0.59
S 1.09 -2.92 0.93
O -0.30 -3.15 0.76
O 2.08 -3.86 0.54
N 1.37 -2.67 2.54
C 0.57 -2.01 3.43
N 0.97 -1.63 4.61
N -0.15 -1.04 5.14
N -1.13 -1.05 4.37
O -0.68 -1.73 3.15
C 1.32 -1.53 -1.38
S 1.21 0.14 -2.07
H -2.65 2.24 -4.43
H -1.64 1.36 -3.27
H -3.19 2.05 -2.75
H -2.26 3.40 -1.15
H -1.07 4.65 -1.68
H 1.49 1.58 -0.16
H 0.64 0.11 1.54
H -0.53 -0.61 0.42
H 2.33 -2.78 2.84
H 0.40 -2.08 -1.58
H 2.17 -2.06 -1.81

## CO[C@H](C)CCBr, C5H11BrO

Frequencies (harmonic, cm-1): 37, 69, 113, 188, 214, 228, 282, 317, 413, 490, 512, 592, 772, 875, 895, 957, 1029, 1077, 1118, 1136, 1174, 1177, 1187, 1235, 1266, 1306, 1346, 1393, 1413, 1420, 1465, 1478, 1482, 1494, 1504, 1511, 1520, 3002, 3006, 3031, 3042, 3064, 3092, 3115, 3120, 3126, 3136, 3184
Zero-point energy: 98.1 kcal/mol
Entropy at 298.15 K (vibrations below 60 cm^-1 counted as 60): 400.2 J/(mol K)
Rotational constants (GHz): 2.967, 0.821, 0.745

18
C5H11BrO
C -1.99 0.04 1.03
O -0.59 -0.02 1.01
C -0.06 -0.30 -0.28
C -0.15 -1.77 -0.62
C 1.38 0.18 -0.27
C 1.53 1.64 0.07
Br 0.76 2.79 -1.32
H -2.45 -0.93 0.81
H -2.28 0.33 2.04
H -2.37 0.78 0.32
H -0.62 0.29 -1.02
H 0.42 -2.36 0.10
H -1.18 -2.12 -0.61
H 0.25 -1.96 -1.62
H 1.92 -0.39 0.49
H 1.84 -0.04 -1.23
H 1.01 1.90 0.98
H 2.57 1.94 0.13